## Enthalpies of homolysis, calculated (isolated molecules, 298.15 K, from a machine-learned potential, ±2 kJ/mol)

### C=Cc1ccnc(OC(C)=O)n1

bond	radicals formed	enthalpy of homolysis (kJ/mol)
C-C	vinyl radical, [CH]=C + CC(=O)Oc1n[c]ccn1	475
C-O	C=Cc1ccn[c]n1 + CC([O])=O	422
C-O	C=Cc1ccnc([O])n1 + acetyl radical, C[C]=O	364
C-C	C=Cc1ccnc(O[C]=O)n1 + methyl radical, [CH3]	388
C-H	[CH]=Cc1ccnc(OC(C)=O)n1 + hydrogen atom, [H]	468
C-H	C=[C]c1ccnc(OC(C)=O)n1 + hydrogen atom, [H]	448
C-H	C=Cc1[c]cnc(OC(C)=O)n1 + hydrogen atom, [H]	483
C-H	C=Cc1c[c]nc(OC(C)=O)n1 + hydrogen atom, [H]	451
C-H	[CH2]C(=O)Oc1nccc(C=C)n1 + hydrogen atom, [H]	413

### FC(F)(F)CCC(CBr)c1ccccc1

bond	radicals formed	enthalpy of homolysis (kJ/mol)
C-F	fluorine atom, [F] + F[C](F)CCC(CBr)c1ccccc1	535
C-C	F[C](F)F + [CH2]CC(CBr)c1ccccc1	426
C-C	[CH2]C(F)(F)F + [CH2]C(CBr)c1ccccc1	391
C-C	[CH2]CC(F)(F)F + BrC[CH]c1ccccc1	321
C-C	FC(F)(F)CC[CH]c1ccccc1 + [CH2]Br	326
C-Br	[CH2]C(CCC(F)(F)F)c1ccccc1 + bromine atom, [Br]	298
C-C	FC(F)(F)CC[CH]CBr + phenyl radical, [c]1ccccc1	416
C-H	FC(F)(F)[CH]CC(CBr)c1ccccc1 + hydrogen atom, [H]	429
C-H	FC(F)(F)C[CH]C(CBr)c1ccccc1 + hydrogen atom, [H]	417
C-H	FC(F)(F)CC[C](CBr)c1ccccc1 + hydrogen atom, [H]	364
C-H	FC(F)(F)CCC([CH]Br)c1ccccc1 + hydrogen atom, [H]	414
C-H	FC(F)(F)CCC(CBr)c1[c]cccc1 + hydrogen atom, [H]	469
C-H	FC(F)(F)CCC(CBr)c1c[c]ccc1 + hydrogen atom, [H]	472
C-H	FC(F)(F)CCC(CBr)c1cc[c]cc1 + hydrogen atom, [H]	473

### Cc1ccc(C=COCN)cc1

bond	radicals formed	enthalpy of homolysis (kJ/mol)
C-C	methyl radical, [CH3] + NCOC=Cc1cc[c]cc1	432
C-C	Cc1cc[c]cc1 + [CH]=COCN	495
C-O	[CH]=Cc1ccc(C)cc1 + NC[O]	417
C-O	Cc1ccc(C=C[O])cc1 + [CH2]N	228
C-N	[CH2]OC=Cc1ccc(C)cc1 + amino radical, [NH2]	374
C-H	[CH2]c1ccc(C=COCN)cc1 + hydrogen atom, [H]	368
C-H	Cc1[c]cc(C=COCN)cc1 + hydrogen atom, [H]	469
C-H	Cc1c[c]c(C=COCN)cc1 + hydrogen atom, [H]	467
C-H	Cc1ccc([C]=COCN)cc1 + hydrogen atom, [H]	435
C-H	Cc1ccc(C=[C]OCN)cc1 + hydrogen atom, [H]	448
C-H	Cc1ccc(C=CO[CH]N)cc1 + hydrogen atom, [H]	401
N-H	Cc1ccc(C=COC[NH])cc1 + hydrogen atom, [H]	430

### CN(c1ccns1)C1(N)NCCCC(S)O1

bond	radicals formed	enthalpy of homolysis (kJ/mol)
C-N	methyl radical, [CH3] + NC1([N]c2ccns2)NCCCC(S)O1	287
C-N	C[N]C1(N)NCCCC(S)O1 + [c]1ccns1	423
C-N	C[N]c1ccns1 + N[C]1NCCCC(S)O1	289
C-N	CN([C]1NCCCC(S)O1)c1ccns1 + amino radical, [NH2]	361
C-S	CN(c1ccns1)C1(N)NCCC[CH]O1 + sulfanyl radical, [SH]	300
C-H	[CH2]N(c1ccns1)C1(N)NCCCC(S)O1 + hydrogen atom, [H]	393
C-H	CN(c1[c]cns1)C1(N)NCCCC(S)O1 + hydrogen atom, [H]	484
C-H	CN(c1c[c]ns1)C1(N)NCCCC(S)O1 + hydrogen atom, [H]	457
N-H	CN(c1ccns1)C1([NH])NCCCC(S)O1 + hydrogen atom, [H]	442
N-H	CN(c1ccns1)C1(N)[N]CCCC(S)O1 + hydrogen atom, [H]	409
C-H	CN(c1ccns1)C1(N)N[CH]CCC(S)O1 + hydrogen atom, [H]	405
C-H	CN(c1ccns1)C1(N)NC[CH]CC(S)O1 + hydrogen atom, [H]	412
C-H	CN(c1ccns1)C1(N)NCC[CH]C(S)O1 + hydrogen atom, [H]	412
C-H	CN(c1ccns1)C1(N)NCCC[C](S)O1 + hydrogen atom, [H]	388
S-H	CN(c1ccns1)C1(N)NCCCC([S])O1 + hydrogen atom, [H]	364